Calculated conformers (gas phase, atoms numbered as in the SMILES, hydrogens last, machine-learned potential, ±0.004 eV)

**CCO[C@@H]1C[C@@H](NC(C)=O)CCC[C@@H]1Cl**

conformer: shape, relative energy (eV)
1: C1-C2-O3-C4 -179°; C2-O3-C4-C5 -83°; C5-C6-N7-C8 61°; C6-N7-C8-C9 178°, 0.000
2: C1-C2-O3-C4 166°; C2-O3-C4-C5 -174°; C5-C6-N7-C8 -77°; C6-N7-C8-C9 180°, 0.014
3: C1-C2-O3-C4 -82°; C2-O3-C4-C5 -77°; C5-C6-N7-C8 -75°; C6-N7-C8-C9 -176°, 0.031
4: C1-C2-O3-C4 -84°; C2-O3-C4-C5 -87°; C5-C6-N7-C8 66°; C6-N7-C8-C9 -178°, 0.069
5: C1-C2-O3-C4 -81°; C2-O3-C4-C5 -81°; C5-C6-N7-C8 -154°; C6-N7-C8-C9 -179°, 0.086

**CCO[C@@H]1C[C@@H](NC(C)=O)CCC[C@H]1Cl**

1: C1-C2-O3-C4 178°; C2-O3-C4-C5 -88°; C5-C6-N7-C8 -159°; C6-N7-C8-C9 179°, 0.000
2: C1-C2-O3-C4 83°; C2-O3-C4-C5 -146°; C5-C6-N7-C8 -150°; C6-N7-C8-C9 -177°, 0.029
3: C1-C2-O3-C4 -83°; C2-O3-C4-C5 -86°; C5-C6-N7-C8 -75°; C6-N7-C8-C9 -179°, 0.054
4: C1-C2-O3-C4 82°; C2-O3-C4-C5 -148°; C5-C6-N7-C8 61°; C6-N7-C8-C9 180°, 0.057
5: C1-C2-O3-C4 -83°; C2-O3-C4-C5 -88°; C5-C6-N7-C8 59°; C6-N7-C8-C9 177°, 0.061

**CCO[C@@H]1C[C@H](NC(C)=O)CCC[C@H]1Cl**

1: C1-C2-O3-C4 177°; C2-O3-C4-C5 -88°; C5-C6-N7-C8 152°; C6-N7-C8-C9 177°, 0.000
2: C1-C2-O3-C4 170°; C2-O3-C4-C5 -166°; C5-C6-N7-C8 158°; C6-N7-C8-C9 176°, 0.042
3: C1-C2-O3-C4 177°; C2-O3-C4-C5 -98°; C5-C6-N7-C8 150°; C6-N7-C8-C9 176°, 0.046
4: C1-C2-O3-C4 179°; C2-O3-C4-C5 -88°; C5-C6-N7-C8 157°; C6-N7-C8-C9 -179°, 0.070
5: C1-C2-O3-C4 176°; C2-O3-C4-C5 -85°; C5-C6-N7-C8 76°; C6-N7-C8-C9 -178°, 0.082

**C[C@@H](CCCO)OC(=O)CS**

1: C1-C2-C3-C4 50°; C2-C3-C4-C5 58°; C3-C4-C5-O6 52°; C4-C5-O6-H22 -74°; C1-C2-O7-C8 81°, 0.000
2: C1-C2-C3-C4 66°; C2-C3-C4-C5 114°; C3-C4-C5-O6 -67°; C4-C5-O6-H22 159°; C1-C2-O7-C8 163°, 0.004
3: C1-C2-C3-C4 -64°; C2-C3-C4-C5 -63°; C3-C4-C5-O6 76°; C4-C5-O6-H22 -174°; C1-C2-O7-C8 154°, 0.011
4: C1-C2-C3-C4 -66°; C2-C3-C4-C5 -175°; C3-C4-C5-O6 -63°; C4-C5-O6-H22 179°; C1-C2-O7-C8 80°, 0.018
5: C1-C2-C3-C4 -61°; C2-C3-C4-C5 -56°; C3-C4-C5-O6 -56°; C4-C5-O6-H22 179°; C1-C2-O7-C8 85°, 0.027

**C[S@@](=O)[C@@H]1C(=O)NC(=O)[C@@H]1CCO**

1: C1-S2-C4-C5 -62°; C8-C10-C11-C12 71°; C10-C11-C12-O13 -83°; C11-C12-O13-H24 52°; hydrogen bond O13-H···O9 1.88 Å, 0.000
2: C1-S2-C4-C5 -62°; C8-C10-C11-C12 75°; C10-C11-C12-O13 62°; C11-C12-O13-H24 -171°, 0.005
3: C1-S2-C4-C5 -65°; C8-C10-C11-C12 158°; C10-C11-C12-O13 55°; C11-C12-O13-H24 176°, 0.010
4: C1-S2-C4-C5 -62°; C8-C10-C11-C12 78°; C10-C11-C12-O13 62°; C11-C12-O13-H24 74°, 0.042
5: C1-S2-C4-C5 -65°; C8-C10-C11-C12 168°; C10-C11-C12-O13 179°; C11-C12-O13-H24 59°, 0.086